Isomers (computed, isolated molecules, 298.15 K)

C9H11NO (±0.009 eV):

isomer,ΔH relative to the lowest isomer listed (eV)
C=CC[C@@H]1N[C@H]1c1ccco1,0.000
C=CC[C@@H]1N[C@@H]1c1ccco1,0.027

C12H25FN2O (±0.011 eV):

isomer,ΔH relative to the lowest isomer listed (eV)
CCN(CO)[C@@H](C(C)C)[C@H]1CC[C@@H](F)NC1,0.053
CCN(CO)[C@@H](C(C)C)[C@@H]1CC[C@@H](F)NC1,0.177
CCN(CO)[C@@H](C(C)C)[C@H]1CC[C@H](F)NC1,0.236
CCN(CO)[C@@H](C(C)C)[C@@H]1CC[C@H](F)NC1,0.000

C12H21ClO5S3 (±0.013 eV):

isomer,ΔH relative to the lowest isomer listed (eV)
COCS(=O)(=O)[C@@]1(SC)CCCCC[C@H]1O[C@@]1(S)O[C@@H]1Cl,0.079
COCS(=O)(=O)[C@@]1(SC)CCCCC[C@@H]1O[C@]1(S)O[C@H]1Cl,0.000
COCS(=O)(=O)[C@@]1(SC)CCCCC[C@@H]1O[C@]1(S)O[C@@H]1Cl,0.080
COCS(=O)(=O)[C@@]1(SC)CCCCC[C@@H]1O[C@@]1(S)O[C@H]1Cl,0.075

C16H17N3O2S2 (±0.04 eV):

isomer,ΔH relative to the lowest isomer listed (eV)
O/N=C/C#C[C@@]12SC[C@H](O)[C@@H]1SCC[C@H]2/N=N/c1ccccc1,4.626
O=C(Nc1ncsn1)c1cccc(S[C@@]23CCC[C@@H]2COC3)c1,0.000
COC(=O)[C@@H]1[C@@H](CCCc2ccc3nsnc3c2)CS[C@H]1C#N,0.069
COc1cc2cc(O[C@@H](CS)CSc3cnc[nH]3)ccc2cn1,0.414

C9H16O3S (±0.01 eV):

isomer,ΔH relative to the lowest isomer listed (eV)
CC(C)C/C=C/C(=O)CS(C)(=O)=O,0.000
CC(C)C/C=C\C(=O)CS(C)(=O)=O,0.136

C10H21N3OS (±0.03 eV):

isomer,ΔH relative to the lowest isomer listed (eV)
CC(C)(C)[C@@]12CSC[C@@H]1N[C@@H](NN)[C@H]2O,0.000
NN[C@@H]1SCN[C@@]2(CCO)CCCC[C@@H]12,0.043